Dissociation curves, computed (gas phase, molecules kept rigid in the shapes that they have in contact, zero with the same shapes far apart, machine-learned potential, ±0.1 kcal/mol)

S[C@@H]1C=CCC1 and hydrogen sulfide (S), S···S:

distance (Å)	energy (kcal/mol)
3.53	-1.7
3.73	-2.8
3.93	-3.1
4.13	-2.9
4.33	-2.6
4.63	-2.0
4.93	-1.5
5.43	-0.9
5.93	-0.6
6.93	-0.2
7.93	-0.1
9.93	0.0

C#C[C@@H](Cl)CO and dimethylamine (CNC), H···N:

distance (Å)	energy (kcal/mol)
1.40	-3.5
1.60	-9.6
1.80	-11.0
2.00	-10.2
2.20	-8.8
2.50	-6.6
2.80	-4.7
3.30	-2.7
3.80	-1.5
4.80	-0.6
5.80	-0.2
7.80	-0.1

[C-]#[N+]CC1CC1 and acetone (CC(C)=O), C···C:

distance (Å)	energy (kcal/mol)
2.92	-3.5
3.12	-5.6
3.32	-6.1
3.52	-5.8
3.72	-5.2
4.02	-4.2
4.32	-3.3
4.82	-2.2
5.32	-1.5
6.32	-0.8
7.32	-0.5
9.32	-0.2